# Conformers, computed (gas phase, atoms numbered as in the SMILES, hydrogens last, ±0.4 kJ/mol)

## C#CC[C@@H]1C(=O)NC(=O)[C@H]1OC

conformer: shape | energy above the lowest (kJ/mol)
- 1: C2-C3-C4-C5 64°; C8-C10-O11-C12 -79° | 0.00
- 2: C2-C3-C4-C5 179°; C8-C10-O11-C12 -82° | 4.97
- 3: C2-C3-C4-C5 64°; C8-C10-O11-C12 50° | 9.05
- 4: C2-C3-C4-C5 -178°; C8-C10-O11-C12 -165° | 10.76
- 5: C2-C3-C4-C5 -65°; C8-C10-O11-C12 -75° | 16.49

## C#CC[C@@H]1C(=O)NC(=O)[C@@H]1OC(C)=O

- 1: C2-C3-C4-C5 58°; C8-C10-O11-C12 164°; C10-O11-C12-C13 -179° | 0.00
- 2: C2-C3-C4-C5 -172°; C8-C10-O11-C12 -49°; C10-O11-C12-C13 177° | 2.57
- 3: C2-C3-C4-C5 57°; C8-C10-O11-C12 94°; C10-O11-C12-C13 -175° | 3.19
- 4: C2-C3-C4-C5 -81°; C8-C10-O11-C12 -50°; C10-O11-C12-C13 176° | 12.33
- 5: C2-C3-C4-C5 -74°; C8-C10-O11-C12 146°; C10-O11-C12-C13 -178° | 13.28

## C#CC[C@@H]1C(=O)NC(=O)[C@H]1OC(C)=O

- 1: C2-C3-C4-C5 65°; C8-C10-O11-C12 52°; C10-O11-C12-C13 -176° | 0.00
- 2: C2-C3-C4-C5 63°; C8-C10-O11-C12 -167°; C10-O11-C12-C13 178° | 1.55
- 3: C2-C3-C4-C5 64°; C8-C10-O11-C12 -168°; C10-O11-C12-C13 176° | 1.61
- 4: C2-C3-C4-C5 178°; C8-C10-O11-C12 53°; C10-O11-C12-C13 -178° | 3.46
- 5: C2-C3-C4-C5 -178°; C8-C10-O11-C12 -111°; C10-O11-C12-C13 -179° | 6.33